Conformers (computed, gas phase, atoms numbered as in the SMILES, hydrogens last, ±0.1 kcal/mol)

**O=C(Nc1nnon1)[C@@H]1C[C@@H]2CC[C@H]2[C@@H]1[C@H](O)C1CCSCC1**

conformer: shape | relative energy (kcal/mol)
1: O1-C2-N3-C4 13°; C2-N3-C4-N5 -61°; O1-C2-C9-C10 26°; C14-C15-C16-O17 175°; C15-C16-O17-H36 176°; C16 on C18 equatorial; hydrogen bond N3-H···O17 2.01 Å | 0.00
2: O1-C2-N3-C4 11°; C2-N3-C4-N5 153°; O1-C2-C9-C10 26°; C14-C15-C16-O17 178°; C15-C16-O17-H36 -177°; C16 on C18 equatorial; hydrogen bond N3-H···O17 2.03 Å | 0.64
3: O1-C2-N3-C4 165°; C2-N3-C4-N5 -155°; O1-C2-C9-C10 57°; C14-C15-C16-O17 -170°; C15-C16-O17-H36 174°; C16 on C18 equatorial | 3.13
4: O1-C2-N3-C4 12°; C2-N3-C4-N5 149°; O1-C2-C9-C10 23°; C14-C15-C16-O17 177°; C15-C16-O17-H36 178°; hydrogen bond N3-H···O17 2.01 Å | 4.36
5: O1-C2-N3-C4 161°; C2-N3-C4-N5 7°; O1-C2-C9-C10 54°; C14-C15-C16-O17 -168°; C15-C16-O17-H36 -52°; C16 on C18 equatorial | 4.56

**N#CC[C@@H](Br)Cc1ccco1**

1: C2-C3-C4-Br5 -70°; C3-C4-C6-C7 57°; C4-C6-C7-C8 -112° | 0.00
2: C2-C3-C4-Br5 174°; C3-C4-C6-C7 -54°; C4-C6-C7-C8 -95° | 0.98
3: C2-C3-C4-Br5 175°; C3-C4-C6-C7 177°; C4-C6-C7-C8 120° | 1.03
4: C2-C3-C4-Br5 -66°; C3-C4-C6-C7 65°; C4-C6-C7-C8 99° | 1.17
5: C2-C3-C4-Br5 65°; C3-C4-C6-C7 64°; C4-C6-C7-C8 91° | 1.52